# Computed heats of reaction (gas phase, 298.15 K, machine-learned potential, ±3 kJ/mol)

{"reaction": "COC(O)(CCl)Cc1ccc(C(F)(F)F)cc1Cl + Cl → COC(O)(CCl)Cc1ccc(C(F)(F)F)cc1 + ClCl", "reaction_enthalpy_kj_per_mol": 121.0}
{"reaction": "COC(=CCl)Cc1ccc(C(F)(F)F)cc1 + O → COC(O)(CCl)Cc1ccc(C(F)(F)F)cc1", "reaction_enthalpy_kj_per_mol": -71.2}
{"reaction": "CCC(CC#N)C(C)(O)OC → CCC(CC#N)C(C)=O + CO", "reaction_enthalpy_kj_per_mol": 31.4}
{"reaction": "CCC#N + CCCC(C)=O → CCC(CC#N)C(C)=O + C", "reaction_enthalpy_kj_per_mol": -13.5}
{"reaction": "CC(Cl)CC(Cl)c1ccc(Cl)cc1 + Cl → CC(Cl)CCc1ccc(Cl)cc1 + ClCl", "reaction_enthalpy_kj_per_mol": 123.1}
{"reaction": "CC=CCc1ccc(Cl)cc1 + Cl → CC(Cl)CCc1ccc(Cl)cc1", "reaction_enthalpy_kj_per_mol": -70.2}
{"reaction": "CN(C)c1ncc(S(=O)(=O)CCl)cn1 + Cl → CN(C)c1ncc(S(C)(=O)=O)cn1 + ClCl", "reaction_enthalpy_kj_per_mol": 99.1}
{"reaction": "CN(C)c1ncc(S(C)(=O)=O)c([N+](=O)[O-])n1 + O → CN(C)c1ncc(S(C)(=O)=O)cn1 + O[N+](=O)[O-]", "reaction_enthalpy_kj_per_mol": 100.8}